Relaxed molecules: calculated positions (bohr); atoms in no particular order

{"atoms": ["O", "C", "H", "H", "S", "C", "H", "C", "O", "H", "H", "C", "C", "H", "H", "C", "H", "H", "C", "C", "C", "C", "H", "C", "H", "H"],
 "positions": [[1.238, -6.839, -1.69], [2.514, -0.071, -0.739], [-0.341, 4.262, -4.486], [3.726, 1.163, 0.355], [-4.138, 7.157, 3.34], [1.181, -4.278, -1.828], [4.12, -3.417, 0.867], [-2.254, 5.729, 1.088], [-2.683, 9.151, 4.631], [2.635, -7.325, 1.944], [-2.257, 4.079, 6.015], [3.0, -7.923, 0.005], [0.514, 3.799, -2.67], [-1.765, -4.53, -4.576], [2.753, -9.951, -0.146], [-4.186, 4.472, 5.426], [-5.008, 2.867, 4.438], [-2.147, 0.106, -5.087], [2.739, -2.677, -0.437], [-0.773, -0.663, -3.782], [-1.015, 4.895, -0.645], [-0.579, -3.256, -3.506], [-5.344, 5.011, 7.035], [0.772, 0.967, -2.402], [2.373, 4.691, -2.635], [4.934, -7.425, -0.512]]}

SMILES: COc1ccc(CC#C[S@@](C)=O)cc1


{"atoms": ["H", "H", "N", "H", "H", "H", "O", "C", "C", "H", "H", "H", "H", "C", "O", "C", "H", "C", "F", "H", "F", "C"],
 "positions": [[3.255, 1.03, -4.047], [1.912, -0.056, 6.368], [1.678, 1.156, -0.451], [-3.339, -2.241, 3.869], [1.678, 2.531, 4.202], [-4.033, -5.401, -0.301], [0.373, -0.975, 3.021], [2.122, 0.538, 4.418], [-2.831, -4.21, 0.869], [2.825, 5.527, -2.528], [-3.135, -1.001, -1.57], [-1.363, -5.406, 1.695], [-0.705, -3.104, -2.398], [0.262, -0.518, 0.51], [-4.415, -3.189, 2.759], [-1.64, -2.195, -0.8], [-0.086, 0.81, -4.098], [1.522, 1.663, -3.126], [1.459, 5.021, -6.007], [4.037, 0.205, 3.756], [-0.923, 5.334, -2.648], [1.345, 4.481, -3.499]]}

SMILES: CO/C(CCO)=N/CC(F)F


{"atoms": ["H", "C", "C", "C", "C", "H", "O", "O", "C", "H", "O", "C", "C", "O", "H", "H", "O", "C", "H", "C", "H", "C", "H", "H", "C", "H", "H", "H", "C", "H", "H"],
 "positions": [[1.376, 0.833, -3.026], [5.365, -2.334, -1.333], [2.983, -2.908, -2.866], [-4.641, 0.358, 1.095], [-8.879, 1.752, 1.964], [-3.018, -2.191, 3.819], [8.186, 0.886, -2.525], [4.9, 2.036, -0.131], [-8.946, 0.242, 4.119], [9.335, 4.102, -0.592], [2.897, -4.84, -4.081], [-6.742, 1.812, 0.453], [0.762, -1.116, -2.772], [0.837, -0.813, 1.825], [1.947, 0.599, 1.461], [-6.661, 2.957, -1.235], [-2.631, 0.537, -0.531], [-6.839, -1.188, 4.748], [-6.857, -2.349, 6.429], [-0.675, -1.255, -0.278], [7.513, 4.664, -3.345], [8.972, 3.484, -2.515], [4.956, -2.923, 0.6], [6.892, -3.467, -2.101], [6.081, 0.413, -1.232], [-10.504, 2.878, 1.45], [-0.511, -1.628, -4.3], [10.682, 3.539, -3.638], [-4.668, -1.135, 3.259], [-10.615, 0.191, 5.293], [-1.498, -3.13, -0.012]]}

SMILES: COC(=O)CC(=O)C[C@@H](O)Oc1ccccc1